# Reaction enthalpies from bond strengths (computed, gas phase, 298.15 K, bond dissociation enthalpies in kJ/mol, machine-learned potential, ±2 kJ/mol)

O=C(C[SiH3])SCF + CCl → CSC(=O)C[SiH3] + FCCl
Broken: S-C in O=C(C[SiH3])SCF 322.4, C-Cl in CCl 349.7
Formed: S-C in CSC(=O)C[SiH3] 324.7, C-Cl in FCCl 355.1
ΔH = 672.1 - 679.8 = -7.7 kJ/mol

OC1CN=NN1 + Cl → OC1(Cl)CN=NN1 + [H][H]
Broken: C-H in OC1CN=NN1 404.6, Cl-H in Cl 431.1
Formed: C-Cl in OC1(Cl)CN=NN1 338.4, H-H in [H][H] 435.4
ΔH = 835.7 - 773.8 = 61.9 kJ/mol

C=CCC(=O)C(=O)O + [H][H] → O + C=CCC(=O)C=O
Broken: O-C in C=CCC(=O)C(=O)O 449.7, H-H in [H][H] 435.4
Formed: O-H in O 496.4, C-H in C=CCC(=O)C=O 369.4
ΔH = 885.1 - 865.8 = 19.3 kJ/mol

C=NOC(=O)CC(C)C + OO → C=NO + CC(C)CC(=O)OO
Broken: N-O in C=NOC(=O)CC(C)C 206.4, O-O in OO 209.5
Formed: N-O in C=NO 256.0, O-O in CC(C)CC(=O)OO 193.5
ΔH = 415.9 - 449.5 = -33.6 kJ/mol